Calculated tautomers (gas phase, 298.15 K, machine-learned potential, ±0.016 eV):

tautomer A	tautomer B	ΔH (A to B) (eV)	ΔG (A to B) (eV)
NCCNC(=O)CS	NCCN=C(O)CS	0.469	0.502
NCCNC(=O)CS	NCCNC(O)=CS	0.843	0.862
NCCNC(=O)CS	NCCNC(O)C=S	1.291	1.299
O=[N+]([O-])C1CC(O)CO1	[O-][N+](O)=C1CC(O)CO1	0.703	0.679
O=[N+]([O-])C1CC(O)CO1	[O-][NH+](O)C1=CC(O)CO1	1.614	1.581